Geometry (computed, gas phase, Å, at the energy minimum)

**NS(=O)(=O)c1cccc(C(=O)Nc2ccc3ccccc3c2)c1, C17H14N2O3S**

37
NS(=O)(=O)c1cccc(C(=O)Nc2ccc3ccccc3c2)c1
N -2.52 5.11 -2.02
S -0.89 4.91 -1.87
O -0.32 6.22 -1.79
O -0.48 3.96 -2.86
C -0.70 4.14 -0.30
C -0.70 4.92 0.85
C -0.57 4.30 2.08
C -0.43 2.92 2.16
C -0.40 2.14 1.00
C -0.23 0.66 1.16
O -0.54 0.11 2.20
N 0.30 0.03 0.07
C 0.56 -1.34 -0.09
C 1.13 -1.71 -1.34
C 1.42 -3.02 -1.61
C 1.16 -4.03 -0.65
C 1.44 -5.40 -0.91
C 1.18 -6.35 0.04
C 0.61 -5.98 1.28
C 0.32 -4.67 1.55
C 0.59 -3.66 0.59
C 0.29 -2.30 0.86
C -0.55 2.76 -0.24
H -2.91 4.52 -2.74
H -2.76 6.09 -2.12
H -0.79 6.00 0.77
H -0.57 4.89 2.99
H -0.33 2.41 3.11
H 0.60 0.62 -0.68
H 1.34 -0.95 -2.07
H 1.86 -3.29 -2.56
H 1.88 -5.67 -1.86
H 1.39 -7.39 -0.16
H 0.40 -6.74 2.02
H -0.11 -4.38 2.50
H -0.14 -2.02 1.81
H -0.57 2.20 -1.17

Rotational constants (GHz): 0.648, 0.090, 0.081

**C[P@](CNO)c1cnon1, C4H8N3O2P**

18
C[P@](CNO)c1cnon1
C -1.72 0.24 -1.02
P -1.03 0.54 0.66
C 0.43 1.59 0.29
N 1.26 1.11 -0.80
O 2.29 2.10 -0.99
C -0.23 -1.08 0.93
C -0.85 -2.34 1.18
N 0.06 -3.24 1.40
O 1.25 -2.58 1.31
N 1.06 -1.25 1.02
H -0.95 -0.05 -1.73
H -2.19 1.16 -1.35
H -2.48 -0.53 -0.95
H 0.02 2.56 0.00
H 0.99 1.74 1.22
H 1.77 0.31 -0.46
H 2.22 2.31 -1.92
H -1.90 -2.59 1.20

Rotational constants (GHz): 1.785, 0.791, 0.611

**C=C(C=O)/C=C\O, C5H6O2**

13
C=C(C=O)/C=C\O
C 1.88 -0.70 -0.09
C 0.62 -0.24 0.10
C 0.22 -0.20 1.52
O -0.85 0.16 1.97
C -0.23 0.16 -1.01
C -1.49 0.64 -1.06
O -2.35 0.89 -0.08
H 2.50 -0.99 0.74
H 2.30 -0.78 -1.08
H 1.01 -0.53 2.22
H 0.24 0.06 -1.98
H -1.91 0.87 -2.03
H -1.94 0.66 0.78

Rotational constants (GHz): 4.088, 2.403, 1.513

**COc1cnc(C=O)cn1, C6H6N2O2**

16
COc1cnc(C=O)cn1
C 3.01 0.26 -0.35
O 2.10 -0.79 0.01
C 0.81 -0.46 0.05
C -0.10 -1.48 0.40
N -1.39 -1.25 0.46
C -1.80 -0.00 0.17
C -3.26 0.25 0.23
O -3.76 1.32 -0.00
C -0.90 0.99 -0.17
N 0.42 0.77 -0.23
H 2.79 0.63 -1.34
H 2.94 1.08 0.36
H 3.99 -0.20 -0.31
H 0.27 -2.48 0.62
H -3.85 -0.63 0.52
H -1.25 1.99 -0.40

Rotational constants (GHz): 4.310, 0.768, 0.655

**CP(C)[C@]1(C=O)CN(B(O)O)C[C@@H]1C=O, C8H15BNO4P**

30
CP(C)[C@]1(C=O)CN(B(O)O)C[C@@H]1C=O
C 2.13 -1.27 -2.06
P 0.34 -0.84 -2.02
C 0.31 0.55 -3.21
C 0.20 0.09 -0.39
C 1.36 1.04 -0.25
O 1.34 2.20 -0.58
C 0.17 -0.87 0.80
N -0.54 -0.11 1.82
B -0.48 -0.40 3.20
O 0.29 -1.47 3.59
O -1.20 0.40 4.04
C -1.29 1.00 1.25
C -1.13 0.85 -0.27
C -2.29 0.07 -0.84
O -2.94 0.42 -1.79
H 2.31 -1.84 -2.97
H 2.38 -1.91 -1.22
H 2.78 -0.40 -2.07
H 1.00 1.34 -2.95
H -0.70 0.95 -3.27
H 0.57 0.15 -4.19
H 2.27 0.59 0.17
H -0.36 -1.79 0.53
H 1.17 -1.15 1.13
H 0.30 -1.64 4.53
H -1.13 0.18 4.97
H -2.34 0.97 1.55
H -0.88 1.96 1.57
H -1.08 1.81 -0.78
H -2.55 -0.86 -0.30

Rotational constants (GHz): 0.810, 0.371, 0.324

**CSc1cccnc1S(=O)(=O)c1[nH]c(C=O)nc1O, C10H9N3O4S2**

28
CSc1cccnc1S(=O)(=O)c1[nH]c(C=O)nc1O
C -0.68 -3.27 -0.74
S 0.45 -1.89 -1.04
C -0.69 -0.60 -1.45
C -0.95 -0.35 -2.80
C -1.78 0.70 -3.17
C -2.33 1.48 -2.16
N -2.10 1.27 -0.87
C -1.32 0.26 -0.53
S -1.12 0.09 1.25
O -1.98 1.07 1.87
O -1.24 -1.29 1.58
C 0.47 0.66 1.59
N 1.65 -0.01 1.39
C 2.62 0.82 1.81
C 4.04 0.44 1.75
O 4.40 -0.62 1.30
N 2.16 1.98 2.27
C 0.82 1.89 2.14
O 0.04 2.89 2.52
H -1.28 -3.45 -1.63
H -0.05 -4.13 -0.55
H -1.30 -3.06 0.12
H -0.48 -0.98 -3.54
H -1.99 0.90 -4.20
H -2.98 2.32 -2.40
H 1.76 -0.92 0.97
H 4.74 1.20 2.13
H -0.88 2.60 2.40

Rotational constants (GHz): 0.440, 0.276, 0.221